Computed enthalpies of isomers (isolated molecules, 298.15 K)

C16H28N2O4 (±0.3 kcal/mol)

isomer: enthalpy above the lowest of these (kcal/mol)
- CCO[C@@H]1CC[C@@H]2N[C@@](C(=O)OC)(N(CC)C3CCC3)O[C@@H]21: 0.0
- CCO[C@@H]1CC[C@@H]2N[C@](C(=O)OC)(N(CC)C3CCC3)O[C@@H]21: 0.5
- CCO[C@@H]1CC[C@@H]2N[C@](C(=O)OC)(N(CC)C3CCC3)O[C@H]21: 12.7
- CCO[C@@H]1CC[C@@H]2N[C@@](C(=O)OC)(N(CC)C3CCC3)O[C@H]21: 14.9

C8H14O (±0.19 kcal/mol)

- CC[C@@H]1CC[C@H]1C(C)=O: 0.0
- CC[C@@H]1CC[C@@H]1C(C)=O: 1.1

C12H14O3 (±0.7 kcal/mol)

- O=C(/C=C(\O)CCO)Cc1ccccc1: 0.0
- O=C(CCCO)C(=O)Cc1ccccc1: 5.7

C8H11NS (±0.5 kcal/mol)

- CC(C)c1ccnc(S)c1: 0.0
- CCc1cccnc1SC: 1.7
- CC(C)c1ncccc1S: 1.9

C7H8BrN (±0.4 kcal/mol)

- Nc1ccc(CBr)cc1: 0.0
- BrCNc1ccccc1: 4.8
- C[C@@H](Br)c1ccncc1: 6.0
- BrCCc1ccncc1: 7.0
- CC#C[C@@H](Br)CCC#N: 45.9
- C#CC[C@@H](Br)CCC#N: 47.2
- C#CCC[C@@H](Br)CC#N: 48.0
- C#C[C@@H](C=C)N/C=C\Br: 79.1

C5H12N2 (±0.17 kcal/mol)

- N[C@@H]1CCC[C@H]1N: 0.0
- N[C@@H]1CCC[C@@H]1N: 0.3